**Heats of reaction (calculated, gas phase, 298.15 K, from a machine-learned potential, ±0.6 kcal/mol)**

reaction	type	ΔH (kcal/mol)
O=C(F)CCl + methane, C ⇌ chloroethane, CCCl + O=CF	exchange of groups with methane	2.9
O=C(F)CCl + methane, C ⇌ CC(=O)F + chloromethane, CCl	exchange of groups with methane	-3.5
O=C(F)CCl + chlorine, ClCl ⇌ O=C(F)C(Cl)Cl + hydrogen chloride, Cl	chlorination of a saturated carbon	-22.7
O=C(F)CCl + water, O ⇌ O=C(F)CO + hydrogen chloride, Cl	exchange of chlorine for hydroxyl	0.5
CC(=O)OC=CCN + bromine, BrBr ⇌ CC(=O)OC(Br)C(Br)CN	addition of bromine to the C=C bond	-26.3
CC(=O)OC=CCN + methane, C ⇌ CC=COC(C)=O + methylamine, CN	exchange of groups with methane	3.8
CC(=O)OC=CCN + water, O ⇌ acetic acid, CC(=O)O + NCC=CO	hydrolysis of the C(=O)-O bond	-4.0
CC(=O)OC=CCN + methane, C ⇌ vinyl acetate, C=COC(C)=O + ethylamine, CCN	exchange of groups with methane	4.1
CC(=O)OC=CCN + water, O ⇌ CC(=O)OCC(O)CN	addition of water to the C=C bond	-12.3
CC(=O)OC=CCN + hydrogen, [H][H] ⇌ CC(=O)OCCCN	hydrogenation of the C=C bond	-29.3
CC(=O)OC=CCN + hydrogen chloride, Cl ⇌ CC(=O)OCC(Cl)CN	addition of hydrogen chloride to the C=C bond	-17.0
CC(=O)OC=CCN + hydrogen bromide, Br ⇌ CC(=O)OC(Br)CCN	addition of hydrogen bromide to the C=C bond	-17.4